**Computed enthalpies of isomers of C10H15F6N3 (isolated molecules, 298.15 K, ±1.2 kJ/mol)**

| isomer | ΔH relative to the lowest isomer listed (kJ/mol) |
| --- | --- |
| NC[C@H]1C[C@H]2NCN(C(F)(F)F)[C@H]2C[C@@H]1C(F)(F)F | 0 |
| NC[C@H]1C[C@H]2NCN(C(F)(F)F)[C@H]2C[C@H]1C(F)(F)F | 3 |
| NC[C@H]1C[C@@H]2NCN(C(F)(F)F)[C@H]2C[C@H]1C(F)(F)F | 14 |
| NC[C@H]1C[C@H]2NCN(C(F)(F)F)[C@@H]2C[C@H]1C(F)(F)F | 14 |